Reaction enthalpies from bond strengths, calculated (gas phase, 298.15 K, bond dissociation enthalpies in kcal/mol, ±0.6 kcal/mol)

CCC=CC(C=O)C(N)=O + hydrogen peroxide, OO -> NC(=O)C(O)C=O + CCC=CO; broken C-C in CCC=CC(C=O)C(N)=O 89.6, O-O in hydrogen peroxide, OO 50.1; formed C-O in NC(=O)C(O)C=O 88.2, C-O in CCC=CO 109.1; ΔH 139.7 - 197.3 = -57.6 kcal/mol

CSc1cc2ccc(Cl)cc2o1 + ammonia, N -> CSN + Clc1ccc2ccoc2c1; broken S-C in CSc1cc2ccc(Cl)cc2o1 94.1, N-H in ammonia, N 107.2; formed S-N in CSN 67.1, C-H in Clc1ccc2ccoc2c1 119.8; ΔH 201.3 - 186.9 = 14.4 kcal/mol